## Bond dissociation enthalpies (computed, gas phase, 298.15 K, from a machine-learned potential, ±0.02 eV)

### COC(=O)n1ccnc1

| bond | radicals formed | bond dissociation enthalpy (eV) |
| --- | --- | --- |
| C-O | methyl radical, [CH3] + [O]C(=O)n1ccnc1 | 3.923 |
| C-O | methoxy radical, C[O] + O=[C]n1ccnc1 | 4.440 |
| C-N | CO[C]=O + C1=CN=C[N]1 | 3.866 |
| C-H | [CH2]OC(=O)n1ccnc1 + hydrogen atom, [H] | 4.353 |
| C-H | COC(=O)n1[c]cnc1 + hydrogen atom, [H] | 5.268 |
| C-H | COC(=O)n1c[c]nc1 + hydrogen atom, [H] | 5.119 |
| C-H | COC(=O)n1[c]ncc1 + hydrogen atom, [H] | 5.098 |

### C#Cc1nccc(N)n1

| bond | radicals formed | bond dissociation enthalpy (eV) |
| --- | --- | --- |
| C-C | [C]#C + Nc1ccn[c]n1 | 5.750 |
| C-N | C#Cc1n[c]ccn1 + amino radical, [NH2] | 4.672 |
| C-H | [C]#Cc1nccc(N)n1 + hydrogen atom, [H] | 5.799 |
| C-H | C#Cc1n[c]cc(N)n1 + hydrogen atom, [H] | 4.660 |
| C-H | C#Cc1nc[c]c(N)n1 + hydrogen atom, [H] | 4.963 |
| N-H | C#Cc1nccc([NH])n1 + hydrogen atom, [H] | 4.374 |

### CC(C)C=CC[N+](=O)[O-]

| bond | radicals formed | bond dissociation enthalpy (eV) |
| --- | --- | --- |
| C-C | methyl radical, [CH3] + C[CH]C=CC[N+](=O)[O-] | 3.234 |
| C-C | isopropyl radical, C[CH]C + [CH]=CC[N+](=O)[O-] | 4.371 |
| C-C | [CH]=CC(C)C + [CH2][N+](=O)[O-] | 4.397 |
| C-H | [CH2]C(C)C=CC[N+](=O)[O-] + hydrogen atom, [H] | 4.429 |
| C-H | C[C](C)C=CC[N+](=O)[O-] + hydrogen atom, [H] | 3.587 |
| C-H | CC(C)[C]=CC[N+](=O)[O-] + hydrogen atom, [H] | 4.716 |
| C-H | CC(C)C=[C]C[N+](=O)[O-] + hydrogen atom, [H] | 4.806 |
| C-H | CC(C)C=C[CH][N+](=O)[O-] + hydrogen atom, [H] | 3.616 |
| C-N | [CH2]C=CC(C)C + O=[N+][O-] | 2.033 |

### Oc1nccs1

| bond | radicals formed | bond dissociation enthalpy (eV) |
| --- | --- | --- |
| C-O | hydroxyl radical, [OH] + [c]1nccs1 | 4.906 |
| O-H | [O]c1nccs1 + hydrogen atom, [H] | 3.479 |
| C-H | Oc1n[c]cs1 + hydrogen atom, [H] | 4.976 |
| C-H | Oc1nc[c]s1 + hydrogen atom, [H] | 5.154 |